A relaxed molecule: computed positions (Å); atoms in the order of the SMILES, hydrogens last

{"atoms": ["C", "C", "C", "C", "C", "O", "N", "C", "O", "C", "C", "C", "C", "H", "H", "H", "H", "H", "H", "H", "H", "H", "H", "H", "H", "H", "H", "H"],
 "positions": [[2.518, -0.271, -1.277], [1.918, 0.141, -0.16], [2.507, 1.193, 0.733], [0.597, -0.45, 0.268], [0.664, -0.948, 1.708], [1.428, -1.757, 2.169], [-0.319, -0.291, 2.425], [-1.083, 0.591, 1.682], [-1.993, 1.251, 2.117], [-0.579, 0.547, 0.251], [-1.727, 0.209, -0.712], [-1.25, 0.265, -2.157], [-2.378, -1.134, -0.398], [3.458, 0.157, -1.597], [2.09, -1.049, -1.893], [3.41, 1.611, 0.295], [1.805, 2.009, 0.911], [2.764, 0.766, 1.703], [0.387, -1.319, -0.355], [-0.475, -0.452, 3.408], [-0.224, 1.55, 0.006], [-2.477, 0.988, -0.56], [-0.497, -0.5, -2.354], [-2.082, 0.092, -2.839], [-0.809, 1.234, -2.393], [-1.678, -1.962, -0.53], [-2.761, -1.167, 0.622], [-3.215, -1.307, -1.072]]}

Bonds of each atom but hydrogen, with their lengths:
C1: C2 1.333, H14 1.081, H15 1.081
C2: C1 1.333, C3 1.500, C4 1.509
C3: C2 1.500, H16 1.087, H17 1.091, H18 1.091
C4: C2 1.509, C5 1.525, C10 1.542, H19 1.090
C5: C4 1.525, O6 1.204, N7 1.383
O6: C5 1.204
N7: C5 1.383, C8 1.383, H20 1.008
C8: N7 1.383, O9 1.205, C10 1.518
O9: C8 1.205
C10: C4 1.542, C8 1.518, C11 1.536, H21 1.092
C11: C10 1.536, C12 1.523, C13 1.525, H22 1.092
C12: C11 1.523, H23 1.091, H24 1.090, H25 1.090
C13: C11 1.525, H26 1.092, H27 1.090, H28 1.088

Double bonds: C1=C2, C5=O6, C8=O9

SMILES: C=C(C)[C@H]1C(=O)NC(=O)[C@@H]1C(C)C